**Computed effects of one substituent (isolated molecules, 298.15 K, ±0.6 kcal/mol)**

Bond dissociation enthalpy

substituent,molecule,product,bond dissociation enthalpy (kcal/mol)
aminomethyl,NCCC(O)CC(F)(F)F,NCC[C](O)CC(F)(F)F + [H],90.9
methoxycarbonyl,COC(=O)CC(O)CC(F)(F)F,COC(=O)C[C](O)CC(F)(F)F + [H],93.3
trifluoromethyl,OC(CC(F)(F)F)CC(F)(F)F,O[C](CC(F)(F)F)CC(F)(F)F + [H],93.6
sulfooxy,O=S(=O)(O)OCC(O)CC(F)(F)F,O=S(=O)(O)OC[C](O)CC(F)(F)F + [H],93.6
diazomethyl,[N-]=[N+]=CCC(O)CC(F)(F)F,[N-]=[N+]=CC[C](O)CC(F)(F)F + [H],93.6
methoxy,COCC(O)CC(F)(F)F,COC[C](O)CC(F)(F)F + [H],94.4
H,CC(O)CC(F)(F)F,C[C](O)CC(F)(F)F + [H],94.5
benzyl,OC(CCc1ccccc1)CC(F)(F)F,O[C](CCc1ccccc1)CC(F)(F)F + [H],94.6

substituent,molecule,product,bond dissociation enthalpy (kcal/mol)
aminomethyl,CN(C)c1cccc(NC(=O)CCN)c1,CN(C)c1c[c]cc(NC(=O)CCN)c1 + [H],112.2
amino,CN(C)c1cccc(NC(=O)CN)c1,CN(C)c1c[c]cc(NC(=O)CN)c1 + [H],112.3
methoxy,COCC(=O)Nc1cccc(N(C)C)c1,COCC(=O)Nc1c[c]cc(N(C)C)c1 + [H],112.4
formyl,CN(C)c1cccc(NC(=O)CC=O)c1,CN(C)c1c[c]cc(NC(=O)CC=O)c1 + [H],112.4
carboxy,CN(C)c1cccc(NC(=O)CC(=O)O)c1,CN(C)c1c[c]cc(NC(=O)CC(=O)O)c1 + [H],112.4
hydroxy,CN(C)c1cccc(NC(=O)CO)c1,CN(C)c1c[c]cc(NC(=O)CO)c1 + [H],112.5
trifluoromethyl,CN(C)c1cccc(NC(=O)CC(F)(F)F)c1,CN(C)c1c[c]cc(NC(=O)CC(F)(F)F)c1 + [H],112.6
nitro,CN(C)c1cccc(NC(=O)C[N+](=O)[O-])c1,CN(C)c1c[c]cc(NC(=O)C[N+](=O)[O-])c1 + [H],112.7

Proton affinity

substituent,molecule,product,proton affinity (kcal/mol)
hydroxy,Cc1ccc(C(O)C(=O)CO)cc1,Cc1ccc(C(O)C(=[OH+])CO)cc1,201.8
propynyl,CC#CCC(=O)C(O)c1ccc(C)cc1,CC#CCC(=[OH+])C(O)c1ccc(C)cc1,205.1
H,CC(=O)C(O)c1ccc(C)cc1,CC(=[OH+])C(O)c1ccc(C)cc1,205.3
allyl,C=CCCC(=O)C(O)c1ccc(C)cc1,C=CCCC(=[OH+])C(O)c1ccc(C)cc1,208.1
acetyl,CC(=O)CC(=O)C(O)c1ccc(C)cc1,CC(=O)CC(=[OH+])C(O)c1ccc(C)cc1,210.3
methoxycarbonyl,COC(=O)CC(=O)C(O)c1ccc(C)cc1,COC(=O)CC(=[OH+])C(O)c1ccc(C)cc1,211.3